## Heats of reaction (calculated, gas phase, 298.15 K, ±3 kJ/mol)

reaction: type, reaction enthalpy (kJ/mol), Gibbs energy of reaction (kJ/mol)
- COC(=O)c1cc2cccc(N)c2[nH]1 + ClCl (chlorine) -> COC(=O)c1[nH]c2c(N)cccc2c1Cl + Cl (hydrogen chloride): chlorination of the aromatic ring, -109, -107
- COC(=O)c1cc2cccc(N)c2[nH]1 + O (water) -> CO (methanol) + Nc1cccc2cc(C(=O)O)[nH]c12: hydrolysis of the C(=O)-O bond, 21, 16
- N#CC[SiH2][N+](=O)[O-] + ClCl (chlorine) -> N#CC(Cl)[SiH2][N+](=O)[O-] + Cl (hydrogen chloride): chlorination of a saturated carbon, -80, -78
- N#CC[SiH2][N+](=O)[O-] + O (water) -> NC(=O)C[SiH2][N+](=O)[O-]: addition of water to the C≡N bond, -92, -44
- O=C(OC1CC1)C1CCCc2nncnc2C1 + O (water) -> O=C(O)C1CCCc2nncnc2C1 + OC1CC1 (hydroxycyclopropane): hydrolysis of the C(=O)-O bond, 14, 8
- O=C(OC1CC1)C1CCCc2nncnc2C1 + ClCl (chlorine) -> O=C(OC1CC1)C1CCCc2nnc(Cl)nc2C1 + Cl (hydrogen chloride): chlorination of the aromatic ring, -123, -118
- OC(CC1CC1)CC1CC1 -> O=C(CC1CC1)CC1CC1 + [H][H] (hydrogen): loss of hydrogen from the alcohol, 64, 27
- OC(CC1CC1)CC1CC1 + [H][H] (hydrogen) -> CC(C)CC(O)CC1CC1: opening of the three-membered ring with hydrogen, -157, -123
- CC(=O)ON=CC#N + ClCl (chlorine) -> N#CC=NOC(=O)CCl + Cl (hydrogen chloride): chlorination of a saturated carbon, -91, -87
- CC(=O)ON=CC#N + O (water) -> CC(=O)ON=CC(N)=O: addition of water to the C≡N bond, -101, -55
- CP(C)C(c1ccccc1)S(C)(=O)=O + O[N+](=O)[O-] (nitric acid) -> CP(C)C(c1ccc([N+](=O)[O-])cc1)S(C)(=O)=O + O (water): nitration of the aromatic ring with nitric acid, -124, -117
- CP(C)C(c1ccccc1)S(C)(=O)=O + ClCl (chlorine) -> CP(C)C(c1ccccc1Cl)S(C)(=O)=O + Cl (hydrogen chloride): chlorination of the aromatic ring, -124, -121
- NCC1CCCC(F)C1 + C (methane) -> CC1CCCC(F)C1 + CN (methylamine): exchange of groups with methane, 18, 10
- NCC1CCCC(F)C1 + ClCl (chlorine) -> NCC1CC(F)CCC1Cl + Cl (hydrogen chloride): chlorination of a saturated carbon, -136, -132
- O=C1CC(C(F)(F)F)CN1O + C (methane) -> CC1CC(=O)N(O)C1 + FC(F)F (fluoroform): exchange of groups with methane, 29, 23
- O=C1CC(C(F)(F)F)CN1O + ClCl (chlorine) -> O=C1C(Cl)C(C(F)(F)F)CN1O + Cl (hydrogen chloride): chlorination of a saturated carbon, -100, -98